Conformers (calculated, isolated molecules, atoms numbered as in the SMILES, hydrogens last, from a machine-learned potential, ±0.004 eV):

**O[C@H](/C=C\[C@@H]1CO1)C1CCC1**

conformer: shape | energy above the lowest (eV)
1: H12-O1-C2-C3 65°; O1-C2-C3-C4 -41°; C3-C4-C5-C6 66°; O1-C2-C8-C9 -168°; hydrogen bond O1-H···O7 1.82 Å | 0.000
2: H12-O1-C2-C3 -76°; O1-C2-C3-C4 43°; C3-C4-C5-C6 92°; O1-C2-C8-C9 -171°; hydrogen bond O1-H···O7 1.93 Å | 0.021
3: H12-O1-C2-C3 174°; O1-C2-C3-C4 133°; C3-C4-C5-C6 91°; O1-C2-C8-C9 -172° | 0.022
4: H12-O1-C2-C3 -62°; O1-C2-C3-C4 139°; C3-C4-C5-C6 90°; O1-C2-C8-C9 -51° | 0.024
5: H12-O1-C2-C3 -56°; O1-C2-C3-C4 129°; C3-C4-C5-C6 -82°; O1-C2-C8-C9 -172° | 0.047

**O[C@H](/C=C/[C@H]1CO1)c1ccc(C(F)(F)F)cc1**

1: H18-O1-C2-C3 -49°; O1-C2-C3-C4 121°; C3-C4-C5-C6 -66°; O1-C2-C8-C9 -166°; C10-C11-C12-F13 -84° | 0.000
2: H18-O1-C2-C3 -47°; O1-C2-C3-C4 120°; C3-C4-C5-C6 -66°; O1-C2-C8-C9 12°; C10-C11-C12-F13 -92° | 0.000
3: H18-O1-C2-C3 175°; O1-C2-C3-C4 -2°; C3-C4-C5-C6 -71°; O1-C2-C8-C9 -129°; C10-C11-C12-F13 -23° | 0.010
4: H18-O1-C2-C3 -173°; O1-C2-C3-C4 -130°; C3-C4-C5-C6 -69°; O1-C2-C8-C9 -145°; C10-C11-C12-F13 -25° | 0.028
5: H18-O1-C2-C3 -49°; O1-C2-C3-C4 -122°; C3-C4-C5-C6 -72°; O1-C2-C8-C9 -153°; C10-C11-C12-F13 30° | 0.055

**O[C@H](/C=C\[C@@H]1CO1)c1ccc(C(F)(F)F)cc1**

1: H18-O1-C2-C3 179°; O1-C2-C3-C4 139°; C3-C4-C5-C6 84°; O1-C2-C8-C9 -141°; C10-C11-C12-F13 -145° | 0.000
2: H18-O1-C2-C3 -58°; O1-C2-C3-C4 131°; C3-C4-C5-C6 89°; O1-C2-C8-C9 -155°; C10-C11-C12-F13 61° | 0.004
3: H18-O1-C2-C3 -60°; O1-C2-C3-C4 129°; C3-C4-C5-C6 93°; O1-C2-C8-C9 21°; C10-C11-C12-F13 -31° | 0.005
4: H18-O1-C2-C3 -72°; O1-C2-C3-C4 73°; C3-C4-C5-C6 56°; O1-C2-C8-C9 -3°; C10-C11-C12-F13 -37°; hydrogen bond O1-H···O7 2.03 Å | 0.010
5: H18-O1-C2-C3 -67°; O1-C2-C3-C4 22°; C3-C4-C5-C6 107°; O1-C2-C8-C9 -162°; C10-C11-C12-F13 -147°; hydrogen bond O1-H···O7 1.85 Å | 0.047

**O[C@H](/C=C/[C@H]1CO1)c1ccc(Cl)cc1**

1: H15-O1-C2-C3 -47°; O1-C2-C3-C4 122°; C3-C4-C5-C6 -66°; O1-C2-C8-C9 17° | 0.000
2: H15-O1-C2-C3 173°; O1-C2-C3-C4 -3°; C3-C4-C5-C6 -71°; O1-C2-C8-C9 -126° | 0.001
3: H15-O1-C2-C3 -174°; O1-C2-C3-C4 -131°; C3-C4-C5-C6 -68°; O1-C2-C8-C9 -142° | 0.020
4: H15-O1-C2-C3 -54°; O1-C2-C3-C4 118°; C3-C4-C5-C6 38°; O1-C2-C8-C9 9° | 0.065

**O[C@H](/C=C\[C@@H]1CO1)c1ccc(Cl)cc1**

1: H15-O1-C2-C3 178°; O1-C2-C3-C4 140°; C3-C4-C5-C6 82°; O1-C2-C8-C9 -143° | 0.000
2: H15-O1-C2-C3 60°; O1-C2-C3-C4 -76°; C3-C4-C5-C6 111°; O1-C2-C8-C9 -11°; hydrogen bond O1-H···O7 1.94 Å | 0.009
3: H15-O1-C2-C3 -58°; O1-C2-C3-C4 133°; C3-C4-C5-C6 86°; O1-C2-C8-C9 -150° | 0.010
4: H15-O1-C2-C3 -69°; O1-C2-C3-C4 26°; C3-C4-C5-C6 104°; O1-C2-C8-C9 -144°; hydrogen bond O1-H···O7 1.86 Å | 0.058

**O[C@H](/C=C/CCl)Cc1ccccc1**

1: H14-O1-C2-C3 177°; O1-C2-C3-C4 -1°; C3-C4-C5-Cl6 -116°; O1-C2-C7-C8 -61°; C2-C7-C8-C9 -82° | 0.000
2: H14-O1-C2-C3 173°; O1-C2-C3-C4 126°; C3-C4-C5-Cl6 -118°; O1-C2-C7-C8 -60°; C2-C7-C8-C9 -84° | 0.006
3: H14-O1-C2-C3 -53°; O1-C2-C3-C4 124°; C3-C4-C5-Cl6 119°; O1-C2-C7-C8 -173°; C2-C7-C8-C9 -99° | 0.010
4: H14-O1-C2-C3 73°; O1-C2-C3-C4 -1°; C3-C4-C5-Cl6 2°; O1-C2-C7-C8 60°; C2-C7-C8-C9 -90° | 0.011
5: H14-O1-C2-C3 68°; O1-C2-C3-C4 4°; C3-C4-C5-Cl6 -116°; O1-C2-C7-C8 61°; C2-C7-C8-C9 -86° | 0.017